Tautomeric equilibria, calculated (isolated molecules, 298.15 K, machine-learned potential, ±1.4 kJ/mol)

{"tautomer_a": "O=[N+]([O-])CC(F)(F)F", "tautomer_b": "[O-][N+](O)=CC(F)(F)F", "delta_h_a_to_b_kj_per_mol": 54, "delta_g_a_to_b_kj_per_mol": 54, "b_at_equilibrium": "<1"}
{"tautomer_a": "O=[N+]([O-])CC1CC1", "tautomer_b": "[O-][N+](O)=CC1CC1", "delta_h_a_to_b_kj_per_mol": 48, "delta_g_a_to_b_kj_per_mol": 47, "b_at_equilibrium": "<1"}
{"tautomer_a": "O=[N+]([O-])CC1CCC1", "tautomer_b": "[O-][N+](O)=CC1CCC1", "delta_h_a_to_b_kj_per_mol": 49, "delta_g_a_to_b_kj_per_mol": 49, "b_at_equilibrium": "<1"}
{"tautomer_a": "O=[N+]([O-])CC1CO1", "tautomer_b": "[O-][N+](O)=CC1CO1", "delta_h_a_to_b_kj_per_mol": 46, "delta_g_a_to_b_kj_per_mol": 46, "b_at_equilibrium": "<1"}
{"tautomer_a": "O=[N+]([O-])CCl", "tautomer_b": "[O-][N+](O)=CCl", "delta_h_a_to_b_kj_per_mol": 46, "delta_g_a_to_b_kj_per_mol": 47, "b_at_equilibrium": "<1"}
{"tautomer_a": "O=[N+]([O-])CS", "tautomer_b": "[O-][N+](O)=CS", "delta_h_a_to_b_kj_per_mol": 37, "delta_g_a_to_b_kj_per_mol": 38, "b_at_equilibrium": "<1"}
{"tautomer_a": "O=[N+]([O-])C[SiH3]", "tautomer_b": "[O-][N+](O)=C[SiH3]", "delta_h_a_to_b_kj_per_mol": 37, "delta_g_a_to_b_kj_per_mol": 39, "b_at_equilibrium": "<1"}
{"tautomer_a": "O=[N+]([O-])Cc1ccco1", "tautomer_b": "[O-][N+](O)=Cc1ccco1", "delta_h_a_to_b_kj_per_mol": 35, "delta_g_a_to_b_kj_per_mol": 38, "b_at_equilibrium": "<1"}